Enthalpies of isomers, calculated (gas phase, 298.15 K)

**C11H17FN4O2 (±1.2 kJ/mol)**

isomer: ΔH relative to the lowest isomer listed (kJ/mol)
COC(=O)[C@@]1(F)C[C@@](N)(CCn2cccn2)CN1: 0
COC(=O)[C@@]1(F)C[C@](N)(CCn2cccn2)CN1: 2

**C9H10ClFO2S (±3 kJ/mol)**

CS(=O)(=O)C[C@@H](F)c1ccc(Cl)cc1: 0
CS(=O)(=O)[C@@H](Cl)Cc1ccc(F)cc1: 8

**C3H4BrNO3 (±0.8 kJ/mol)**

O=[N+]([O-])/C=C/OCBr: 0
O=[N+]([O-])/C=C\OCBr: 16